Computed isomers of C7H12FNO (gas phase, 298.15 K, machine-learned potential, ±0.8 kJ/mol)

{"isomer": "CN(C)C/C=C/C(=O)CF", "relative_enthalpy_kj_per_mol": 0}
{"isomer": "CN(C)C/C=C\\C(=O)CF", "relative_enthalpy_kj_per_mol": 5}